Conformers (computed, isolated molecules, atoms numbered as in the SMILES, hydrogens last, machine-learned potential, ±0.1 kcal/mol):

FC(F)(F)[C@@H]1C[C@@H]2CCCS[C@@H]2N1:

conformer: shape | energy above the lowest (kcal/mol)
1: F1-C2-C5-C6 58°; C6 on C7 axial; N13 on C12 equatorial | 0.00
2: F1-C2-C5-C6 175° | 2.06
3: F1-C2-C5-C6 56° | 2.36
4: F1-C2-C5-C6 62° | 2.89
5: F1-C2-C5-C6 -55° | 3.66

FC(F)(F)[C@@H]1C[C@H]2CCCS[C@@H]2N1:

1: F1-C2-C5-C6 -67°; C6 on C7 equatorial; N13 on C12 equatorial | 0.00
2: F1-C2-C5-C6 176°; C6 on C7 equatorial; N13 on C12 equatorial | 2.30
3: F1-C2-C5-C6 53° | 5.11
4: F1-C2-C5-C6 174° | 5.78

FC(F)(F)[C@@H]1C[C@H]2CCCS[C@H]2N1:

1: F1-C2-C5-C6 53°; C6 on C7 axial; N13 on C12 equatorial | 0.00
2: F1-C2-C5-C6 174° | 3.40
3: F1-C2-C5-C6 174° | 4.78
4: F1-C2-C5-C6 53° | 5.05
5: F1-C2-C5-C6 63° | 7.36

FC(F)(F)[C@@H]1C[C@@H]2CCN[C@@H]2O1:

1: F1-C2-C5-C6 179° | 0.00
2: F1-C2-C5-C6 51° | 3.15
3: F1-C2-C5-C6 57° | 3.66
4: F1-C2-C5-C6 -61° | 5.09